**Computed bond dissociation enthalpies (gas phase, 298.15 K, some bonds left out, machine-learned potential, ±0.4 kcal/mol)**

COC(C)=NCF:

| bond | radicals formed | bond dissociation enthalpy (kcal/mol) |
| --- | --- | --- |
| C-O | [CH3] + CC([O])=NCF | 74.3 |
| C-N | COC(C)=[N] + [CH2]F | 84.7 |
| C-H | COC(C)=N[CH]F + [H] | 88.4 |
| C-H | [CH2]C(=NCF)OC + [H] | 96.5 |
| C-C | CO[C]=NCF + [CH3] | 96.6 |
| C-O | C[O] + C[C]=NCF | 97.4 |
| C-H | [CH2]OC(C)=NCF + [H] | 99.4 |
| C-F | [CH2]N=C(C)OC + [F] | 104.4 |

COC(C)=NCN:

| bond | radicals formed | bond dissociation enthalpy (kcal/mol) |
| --- | --- | --- |
| C-O | [CH3] + CC([O])=NCN | 71.6 |
| C-N | COC(C)=[N] + [CH2]N | 75.5 |
| C-N | [CH2]N=C(C)OC + [NH2] | 77.5 |
| C-H | COC(C)=N[CH]N + [H] | 82.3 |
| C-H | [CH2]C(=NCN)OC + [H] | 95.5 |
| C-O | C[O] + C[C]=NCN | 95.8 |
| C-H | [CH2]OC(C)=NCN + [H] | 99.2 |
| N-H | COC(C)=NC[NH] + [H] | 100.7 |

COC(C)=NCO:

| bond | radicals formed | bond dissociation enthalpy (kcal/mol) |
| --- | --- | --- |
| C-O | [CH3] + CC([O])=NCO | 70.8 |
| C-N | COC(C)=[N] + [CH2]O | 80.1 |
| C-H | COC(C)=N[CH]O + [H] | 82.8 |
| C-O | [CH2]N=C(C)OC + [OH] | 86.4 |
| C-C | CO[C]=NCO + [CH3] | 95.8 |
| C-H | [CH2]C(=NCO)OC + [H] | 95.8 |
| C-O | C[O] + C[C]=NCO | 96.9 |
| O-H | COC(C)=NC[O] + [H] | 104.8 |